Isomers, calculated (isolated molecules, 298.15 K):

**C14H24ClN5O2S (±0.3 kcal/mol)**

| isomer | relative enthalpy (kcal/mol) |
| --- | --- |
| CS[C@@H]1CC[C@H]([C@@H](CO)Oc2cnc(Cl)nn2)[C@H]([C@H](N)CN)C1 | 0.0 |
| CS[C@@H]1CC[C@@H]([C@@H](CO)Oc2cnc(Cl)nn2)[C@H]([C@@H](N)CN)C1 | 2.2 |
| CS[C@@H]1CC[C@@H]([C@H](CO)Oc2cnc(Cl)nn2)[C@@H]([C@@H](N)CN)C1 | 2.3 |
| CS[C@@H]1CC[C@@H]([C@@H](CO)Oc2cnc(Cl)nn2)[C@@H]([C@@H](N)CN)C1 | 4.7 |

**C6H8O2S (±0.19 kcal/mol)**

| isomer | relative enthalpy (kcal/mol) |
| --- | --- |
| C=C/C=C(\C=O)[S@@](C)=O | 0.0 |
| C=C/C=C(/C=O)[S@@](C)=O | 0.6 |

**C13H11NO2 (±0.7 kcal/mol)**

| isomer | relative enthalpy (kcal/mol) |
| --- | --- |
| Nc1ccc(-c2cccc(C(=O)O)c2)cc1 | 0.0 |
| C=Cc1ccc2ccc(OC(C)=O)cc2n1 | 23.3 |
| Cc1cccc(-c2ccc([N+](=O)[O-])cc2)c1 | 76.6 |
| O=[N+]([O-])c1cccc(Cc2ccccc2)c1 | 81.0 |